Calculated reaction energies (isolated molecules, 298.15 K, ±2 kJ/mol):

reaction: type, reaction enthalpy (kJ/mol), ΔG (kJ/mol)
CC(C)CC(N)CN + C = CC(C)CCN + CCN: exchange of groups with methane, 28, 18
CC(C)CC(N)CN + ClCl = CC(C)CC(N)(Cl)CN + Cl: chlorination of a saturated carbon, -158, -152
CC(C)CC(N)CN + C = CCC(C)C + NCCN: exchange of groups with methane, 23, 14
CC(C)CC(N)CN + ClCl = CC(C)C(Cl)C(N)CN + Cl: chlorination of a saturated carbon, -134, -129
NCCC(O)CCN = NCC=CCCN + O: loss of water, 56, 5
NCCC(O)CCN + C = CC(O)CCN + CCN: exchange of groups with methane, 13, 4
NCCC(O)CCN + C = CCC(O)CCN + CN: exchange of groups with methane, 21, 12
NCCC(O)CCN = NCCC(=O)CCN + [H][H]: loss of hydrogen from the alcohol, 59, 22
FC1C=N1 + ClCl = FC1(Cl)C=N1 + Cl: chlorination of a saturated carbon, -114, -111
FC1C=N1 + [H][H] = FC1CN1: hydrogenation of the C=N bond, -137, -100